## Computed enthalpies of homolysis of NCCOc1cccc(C(=O)O)c1 (gas phase, 298.15 K, ±0.6 kcal/mol)

bond,radicals formed,enthalpy of homolysis (kcal/mol)
C-H,NCCOc1cc[c]c(C(=O)O)c1 + hydrogen atom ([H]),114.7
C-H,NCCOc1[c]c(C(=O)O)ccc1 + hydrogen atom ([H]),114.0
C-H,NCCOc1[c]ccc(C(=O)O)c1 + hydrogen atom ([H]),113.2
C-H,NCCOc1c[c]cc(C(=O)O)c1 + hydrogen atom ([H]),113.0
C-O,NCCOc1cccc([C]=O)c1 + hydroxyl radical ([OH]),109.4
O-H,NCCOc1cccc(C([O])=O)c1 + hydrogen atom ([H]),109.4
C-C,NCCOc1c[c]ccc1 + O=[C]O,106.9
C-O,NCC[O] + O=C(O)c1c[c]ccc1,102.7
N-H,[NH]CCOc1cccc(C(=O)O)c1 + hydrogen atom ([H]),101.0
C-H,NC[CH]Oc1cccc(C(=O)O)c1 + hydrogen atom ([H]),97.1
C-H,N[CH]COc1cccc(C(=O)O)c1 + hydrogen atom ([H]),92.3
C-N,amino radical ([NH2]) + [CH2]COc1cccc(C(=O)O)c1,87.1
C-C,[CH2]N + [CH2]Oc1cccc(C(=O)O)c1,82.2
C-O,[CH2]CN + [O]c1cccc(C(=O)O)c1,70.2